# Conformers, calculated (isolated molecules, atoms numbered as in the SMILES, hydrogens last, from a machine-learned potential, ±0.1 kcal/mol)

## O=C(O)C[C@H](CCO)C(=O)O

conformer	shape	ΔE (kcal/mol)
1	O1-C2-O3-H12 0°; O1-C2-C4-C5 31°; C2-C4-C5-C6 -158°; C4-C5-C6-C7 -51°; C5-C6-C7-O8 -49°	0.00
2	O1-C2-O3-H12 -1°; O1-C2-C4-C5 3°; C2-C4-C5-C6 -177°; C4-C5-C6-C7 166°; C5-C6-C7-O8 73°	0.03
3	O1-C2-O3-H12 -1°; O1-C2-C4-C5 -17°; C2-C4-C5-C6 -71°; C4-C5-C6-C7 174°; C5-C6-C7-O8 97°; hydrogen bond O8-H···O10 1.93 Å	0.68
4	O1-C2-O3-H12 0°; O1-C2-C4-C5 118°; C2-C4-C5-C6 -59°; C4-C5-C6-C7 -173°; C5-C6-C7-O8 -56°	1.10
5	O1-C2-O3-H12 -1°; O1-C2-C4-C5 11°; C2-C4-C5-C6 -176°; C4-C5-C6-C7 72°; C5-C6-C7-O8 180°	1.13

## O=C(O)C[C@H](CCl)C(=O)O

conformer	shape	ΔE (kcal/mol)
1	O1-C2-O3-H11 -1°; O1-C2-C4-C5 16°; C2-C4-C5-C6 -166°; C4-C5-C6-Cl7 -63°; C4-C5-C8-O9 3°	0.00
2	O1-C2-O3-H11 1°; O1-C2-C4-C5 -1°; C2-C4-C5-C6 66°; C4-C5-C6-Cl7 61°; C4-C5-C8-O9 -28°	0.12
3	O1-C2-O3-H11 0°; O1-C2-C4-C5 -9°; C2-C4-C5-C6 -67°; C4-C5-C6-Cl7 -59°; C4-C5-C8-O9 161°	0.67
4	O1-C2-O3-H11 0°; O1-C2-C4-C5 15°; C2-C4-C5-C6 -165°; C4-C5-C6-Cl7 -61°; C4-C5-C8-O9 -180°	1.02
5	O1-C2-O3-H11 -1°; O1-C2-C4-C5 -2°; C2-C4-C5-C6 -178°; C4-C5-C6-Cl7 177°; C4-C5-C8-O9 44°	1.46

## O=C(O)C[C@H](Oc1ccccc1)C(=O)O

conformer	shape	ΔE (kcal/mol)
1	O1-C2-O3-H16 1°; O1-C2-C4-C5 15°; C2-C4-C5-O6 53°; C4-C5-O6-C7 166°; C5-O6-C7-C8 4°; hydrogen bond O15-H···O1 1.90 Å	0.00
2	O1-C2-O3-H16 -1°; O1-C2-C4-C5 -19°; C2-C4-C5-O6 -71°; C4-C5-O6-C7 151°; C5-O6-C7-C8 -161°	0.05
3	O1-C2-O3-H16 0°; O1-C2-C4-C5 -25°; C2-C4-C5-O6 -72°; C4-C5-O6-C7 148°; C5-O6-C7-C8 -55°	0.40
4	O1-C2-O3-H16 0°; O1-C2-C4-C5 0°; C2-C4-C5-O6 177°; C4-C5-O6-C7 154°; C5-O6-C7-C8 12°	1.21

## O=C(O)C[C@H]([SiH3])C(=O)O

conformer	shape	ΔE (kcal/mol)
1	O1-C2-O3-H10 -1°; O1-C2-C4-C5 9°; C2-C4-C5-Si6 -172°; C4-C5-C7-O8 21°; C5-C7-O9-H17 -179°	0.00
2	O1-C2-O3-H10 -1°; O1-C2-C4-C5 -17°; C2-C4-C5-Si6 54°; C4-C5-C7-O8 -174°; C5-C7-O9-H17 178°	1.55
3	O1-C2-O3-H10 2°; O1-C2-C4-C5 -159°; C2-C4-C5-Si6 -178°; C4-C5-C7-O8 16°; C5-C7-O9-H17 -179°	1.63
4	O1-C2-O3-H10 -1°; O1-C2-C4-C5 -14°; C2-C4-C5-Si6 -74°; C4-C5-C7-O8 -165°; C5-C7-O9-H17 177°	2.39
5	O1-C2-O3-H10 -175°; O1-C2-C4-C5 105°; C2-C4-C5-Si6 -166°; C4-C5-C7-O8 10°; C5-C7-O9-H17 -180°; hydrogen bond O3-H···O8 1.88 Å	2.80

## O=C(O)CC[C@H](CF)C(=O)O

conformer	shape	ΔE (kcal/mol)
1	O1-C2-O3-H12 -1°; O1-C2-C4-C5 7°; C2-C4-C5-C6 71°; C4-C5-C6-C7 -172°; C5-C6-C7-F8 -178°	0.00
2	O1-C2-O3-H12 4°; O1-C2-C4-C5 -85°; C2-C4-C5-C6 58°; C4-C5-C6-C7 49°; C5-C6-C7-F8 51°	0.48
3	O1-C2-O3-H12 0°; O1-C2-C4-C5 -9°; C2-C4-C5-C6 -84°; C4-C5-C6-C7 61°; C5-C6-C7-F8 173°	0.54
4	O1-C2-O3-H12 -1°; O1-C2-C4-C5 16°; C2-C4-C5-C6 82°; C4-C5-C6-C7 68°; C5-C6-C7-F8 172°	0.76
5	O1-C2-O3-H12 0°; O1-C2-C4-C5 -2°; C2-C4-C5-C6 176°; C4-C5-C6-C7 58°; C5-C6-C7-F8 168°	0.91

## O=C(O)CCC(F)(F)F

conformer	shape	ΔE (kcal/mol)
1	O1-C2-O3-H10 0°; O1-C2-C4-C5 -2°; C2-C4-C5-C6 180°; C4-C5-C6-F7 -180°	0.00
2	O1-C2-O3-H10 0°; O1-C2-C4-C5 26°; C2-C4-C5-C6 83°; C4-C5-C6-F7 -55°	0.94
3	O1-C2-O3-H10 0°; O1-C2-C4-C5 131°; C2-C4-C5-C6 180°; C4-C5-C6-F7 60°	1.50
4	O1-C2-O3-H10 -2°; O1-C2-C4-C5 136°; C2-C4-C5-C6 -71°; C4-C5-C6-F7 178°	1.79
5	O1-C2-O3-H10 180°; O1-C2-C4-C5 1°; C2-C4-C5-C6 179°; C4-C5-C6-F7 60°	4.97